# Conformers (computed, isolated molecules, atoms numbered as in the SMILES, hydrogens last, ±0.4 kJ/mol)

## CN[C@H]1CC[C@H](CN)C[C@H](P(C)C)[C@H]1Cl

conformer: shape | ΔE (kJ/mol)
- 1: C1-N2-C3-C4 177°; C5-C6-C7-N8 58°; C6-C7-N8-H28 56°; C9-C10-P11-C12 61° | 0.0
- 2: C1-N2-C3-C4 62°; C5-C6-C7-N8 65°; C6-C7-N8-H28 -174°; C9-C10-P11-C12 155° | 4.6
- 3: C1-N2-C3-C4 69°; C5-C6-C7-N8 167°; C6-C7-N8-H28 63°; C9-C10-P11-C12 59° | 5.1
- 4: C1-N2-C3-C4 64°; C5-C6-C7-N8 177°; C6-C7-N8-H28 -68°; C9-C10-P11-C12 153° | 5.6
- 5: C1-N2-C3-C4 83°; C5-C6-C7-N8 60°; C6-C7-N8-H28 -174°; C9-C10-P11-C12 -68° | 9.6

## CN[C@H]1CC[C@H](CN)C[C@H](P(C)C)[C@@H]1Cl

- 1: C1-N2-C3-C4 150°; C5-C6-C7-N8 65°; C6-C7-N8-H28 68°; C9-C10-P11-C12 176° | 0.0
- 2: C1-N2-C3-C4 153°; C5-C6-C7-N8 178°; C6-C7-N8-H28 74°; C9-C10-P11-C12 64° | 1.8
- 3: C1-N2-C3-C4 -64°; C5-C6-C7-N8 -68°; C6-C7-N8-H28 60°; C9-C10-P11-C12 177° | 2.1
- 4: C1-N2-C3-C4 -65°; C5-C6-C7-N8 -66°; C6-C7-N8-H28 -165°; C9-C10-P11-C12 177° | 2.7
- 5: C1-N2-C3-C4 153°; C5-C6-C7-N8 178°; C6-C7-N8-H28 -54°; C9-C10-P11-C12 64° | 2.8

## CN[C@H]1CC[C@H](CN)C[C@@H](P(C)C)[C@H]1Cl

- 1: C1-N2-C3-C4 174°; C5-C6-C7-N8 -179°; C6-C7-N8-H28 177°; C9-C10-P11-C12 -158° | 0.0
- 2: C1-N2-C3-C4 174°; C5-C6-C7-N8 66°; C6-C7-N8-H28 69°; C9-C10-P11-C12 -49° | 0.2
- 3: C1-N2-C3-C4 177°; C5-C6-C7-N8 -70°; C6-C7-N8-H28 167°; C9-C10-P11-C12 68° | 1.2
- 4: C1-N2-C3-C4 174°; C5-C6-C7-N8 -57°; C6-C7-N8-H28 -60°; C9-C10-P11-C12 -50° | 4.2
- 5: C1-N2-C3-C4 63°; C5-C6-C7-N8 -60°; C6-C7-N8-H28 -170°; C9-C10-P11-C12 -57° | 4.8

## CN[C@H]1CC[C@H](CN)C[C@@H](P(C)C)[C@@H]1Cl

- 1: C1-N2-C3-C4 -67°; C5-C6-C7-N8 59°; C6-C7-N8-H28 55°; C9-C10-P11-C12 -55° | 0.0
- 2: C1-N2-C3-C4 166°; C5-C6-C7-N8 64°; C6-C7-N8-H28 -64°; C9-C10-P11-C12 -158° | 1.9
- 3: C1-N2-C3-C4 56°; C5-C6-C7-N8 65°; C6-C7-N8-H28 -64°; C9-C10-P11-C12 -164° | 6.9
- 4: C1-N2-C3-C4 73°; C5-C6-C7-N8 58°; C6-C7-N8-H28 66°; C9-C10-P11-C12 -153° | 8.4
- 5: C1-N2-C3-C4 -71°; C5-C6-C7-N8 66°; C6-C7-N8-H28 -171°; C9-C10-P11-C12 -51° | 11.7

## CN[C@H]1CC[C@@H](CO)[C@H](NC(C)=O)S1

- 1: C1-N2-C3-C4 175°; C5-C6-C7-O8 63°; C6-C7-O8-H27 83°; C6-C9-N10-C11 98°; C9-N10-C11-C12 174°; N2 on C3 axial; C7 on C6 equatorial; N10 on C9 equatorial; hydrogen bond O8-H···O13 1.92 Å | 0.0
- 2: C1-N2-C3-C4 -56°; C5-C6-C7-O8 62°; C6-C7-O8-H27 79°; C6-C9-N10-C11 97°; C9-N10-C11-C12 174°; hydrogen bond O8-H···O13 1.89 Å | 19.2
- 3: C1-N2-C3-C4 174°; C5-C6-C7-O8 -62°; C6-C7-O8-H27 -179°; C6-C9-N10-C11 104°; C9-N10-C11-C12 176°; N2 on C3 axial; C7 on C6 equatorial; N10 on C9 equatorial | 20.8
- 4: C1-N2-C3-C4 72°; C5-C6-C7-O8 -163°; C6-C7-O8-H27 -62°; C6-C9-N10-C11 146°; C9-N10-C11-C12 169°; N2 on C3 axial; C7 on C6 equatorial; N10 on C9 equatorial | 24.0
- 5: C1-N2-C3-C4 175°; C5-C6-C7-O8 66°; C6-C7-O8-H27 178°; C6-C9-N10-C11 141°; C9-N10-C11-C12 -10°; N2 on C3 axial; C7 on C6 equatorial; N10 on C9 equatorial | 24.2

## CN[C@H]1CC[C@@H](CO)[C@@H](NC(C)=O)S1

- 1: C1-N2-C3-C4 64°; C5-C6-C7-O8 -61°; C6-C7-O8-H27 -74°; C6-C9-N10-C11 -105°; C9-N10-C11-C12 -178°; N2 on C3 axial; C7 on C6 equatorial; N10 on C9 axial; hydrogen bond N10-H···N2 2.17 Å | 0.0
- 2: C1-N2-C3-C4 174°; C5-C6-C7-O8 -171°; C6-C7-O8-H27 -175°; C6-C9-N10-C11 -142°; C9-N10-C11-C12 -178°; N2 on C3 equatorial; C7 on C6 axial; N10 on C9 equatorial; hydrogen bond N10-H···O8 2.04 Å | 6.2
- 3: C1-N2-C3-C4 174°; C5-C6-C7-O8 -169°; C6-C7-O8-H27 68°; C6-C9-N10-C11 -142°; C9-N10-C11-C12 -176°; N2 on C3 equatorial; C7 on C6 axial; N10 on C9 equatorial; hydrogen bond N10-H···O8 2.11 Å | 8.1
- 4: C1-N2-C3-C4 171°; C5-C6-C7-O8 -177°; C6-C7-O8-H27 -84°; C6-C9-N10-C11 -98°; C9-N10-C11-C12 -169°; hydrogen bond O8-H···O13 1.93 Å | 12.3
- 5: C1-N2-C3-C4 -57°; C5-C6-C7-O8 58°; C6-C7-O8-H27 83°; C6-C9-N10-C11 -96°; C9-N10-C11-C12 -168°; hydrogen bond O8-H···O13 1.88 Å | 15.2